Isomers, computed (gas phase, 298.15 K, machine-learned potential, ±0.2 kcal/mol):

C4H8N2OS:

isomer: enthalpy above the lowest of these (kcal/mol)
C[S@@](=O)[C@H]1CCN=N1: 0.0
C[S@@](=O)[C@@H]1CCN=N1: 0.9

C6H12N2O3:

NC[C@@H]1CCC[C@@H]([N+](=O)[O-])O1: 0.0
NC[C@@H]1CCC[C@H]([N+](=O)[O-])O1: 2.1